Computed geometry of N#Cc1ncccc1CN, C7H7N3 (isolated molecules, Å, at the energy minimum)

17
C7H7N3
H -1.2643 -1.3116 1.3958
C -0.0729 -0.1236 0.1034
C -0.6637 0.3829 -1.0515
C 1.9474 -1.0186 1.1714
H -0.1642 -0.2367 2.2302
H -2.5907 0.3742 2.2019
N 2.4427 -1.4408 2.1288
C 1.4258 0.1013 -2.1820
H -1.7009 0.6820 -1.0179
C -0.8518 -0.3010 1.3831
N -1.9682 0.6367 1.4510
H 2.0447 0.1788 -3.0655
C 0.0915 0.4959 -2.2077
H -1.6302 1.5663 1.6646
H -0.3405 0.8837 -3.1184
N 2.0214 -0.3836 -1.0963
C 1.2740 -0.4861 0.0090

Rotational constants (GHz): 1.570, 1.492, 0.778